Bonds broken and formed, computed (isolated molecules, 298.15 K, bond dissociation enthalpies in kJ/mol, from a machine-learned potential, ±2 kJ/mol):

NC1NCCC1C=NO + CCl (chloromethane) → C (methane) + NC1(Cl)NCCC1C=NO; broken H-C in NC1NCCC1C=NO 378, C-Cl in CCl (chloromethane) 350; formed H-C in C (methane) 438, C-Cl in NC1(Cl)NCCC1C=NO 351; ΔH 728 - 789 = -61 kJ/mol